**Calculated proton affinities (isolated molecules, 298.15 K, ±3 kJ/mol)**

CC(=O)OCNC(=O)c1cccc(C(C)(C)C)c1

ion formed: atom, proton affinity (kJ/mol)
CC(=O)OCNC(=[OH+])c1cccc(C(C)(C)C)c1: O, 931.3

CC(=O)OCNC(=O)c1cccc(C(C)=O)c1

CC(=O)OCNC(=[OH+])c1cccc(C(C)=O)c1: O, 913.9
CC(=O)OCNC(=O)c1cccc(C(C)=[OH+])c1: O, 855.4

CC(=O)OCNC(=O)c1cccc(C(F)(F)F)c1

CC(=O)OCNC(=[OH+])c1cccc(C(F)(F)F)c1: O, 903.7